Conformers of C1CC[C@@H]2[C@H](C1)CS[C@@H]1CCC[C@@H]21, calculated (isolated molecules, atoms numbered as in the SMILES, hydrogens last, from a machine-learned potential, ±0.1 kcal/mol)

conformer  shape                                                                                                                   energy above the lowest (kcal/mol)
1          C13 on C4 axial; C7 on C5 equatorial; C3 on C4 equatorial; C6 on C5 axial; C10 on C9 equatorial; C12 on C13 equatorial  0.00
2          differs in other angles                                                                                                 4.72
3          differs in other angles                                                                                                 6.08
4          differs in other angles                                                                                                 7.04